Proton affinities, calculated (isolated molecules, 298.15 K, machine-learned potential, ±2 kJ/mol)

**CC(=O)NC1CCOC1**

ion formed: atom | proton affinity (kJ/mol)
CC(=[OH+])NC1CCOC1: O | 930.7

**C=CCOC(C=C)c1cccs1**

C=CC[OH+]C(C=C)c1cccs1: O | 850.2

**NCC1CC([N+](=O)[O-])C(=O)O1**

[NH3+]CC1CC([N+](=O)[O-])C(=O)O1: N | 897.1
NCC1CC([N+](=O)[O-])C(=[OH+])O1: O | 835.2

**N#CCC1NC1OC(F)(F)F**

N#CCC1[NH2+]C1OC(F)(F)F: N | 842.0
[NH+]#CCC1NC1OC(F)(F)F: N | 803.9
N#CCC1NC1[OH+]C(F)(F)F: O | 704.6